Computed geometry and vibrations (isolated molecules, Å, at the energy minimum)

NS(=O)(=O)[C@H]1NCCS1, C3H8N2O2S2:

17
NS(=O)(=O)[C@H]1NCCS1
N 1.357 0.683 1.906
S 0.850 1.757 0.793
O 1.981 2.110 -0.003
O 0.068 2.737 1.468
C -0.251 0.863 -0.313
N 0.478 -0.234 -0.911
C -0.459 -1.273 -1.321
C -1.292 -1.532 -0.080
S -1.658 0.128 0.570
H 0.600 0.377 2.502
H 1.861 -0.084 1.482
H -0.615 1.624 -1.009
H 1.061 0.101 -1.667
H 0.094 -2.160 -1.623
H -1.110 -0.960 -2.145
H -2.232 -2.029 -0.303
H -0.733 -2.109 0.652

Vibrational wavenumbers, cm⁻¹: 72, 93, 144, 202, 285, 289, 307, 382, 449, 469, 514, 544, 565, 667, 709, 725, 800, 854, 905, 942, 955, 1035, 1046, 1100, 1144, 1172, 1179, 1220, 1230, 1297, 1307, 1377, 1418, 1445, 1489, 1518, 1600, 3002, 3026, 3080, 3100, 3145, 3522, 3548, 3635
Zero-point energy: 344.0 kJ/mol
Entropy at 298.15 K (vibrations below 60 cm^-1 counted as 60): 394.5 J/(mol K)
Rotational constants (GHz): 2.293, 0.962, 0.825

NS(=O)(=O)[C@H]1NCN(C(=O)NC(F)(F)n2cccn2)[C@H]2CCC[C@@H]21, C12H18F2N6O3S:

42
NS(=O)(=O)[C@H]1NCN(C(=O)NC(F)(F)n2cccn2)[C@H]2CCC[C@@H]21
N -2.271 -1.121 3.757
S -1.311 -2.119 2.895
O -2.041 -3.331 2.697
O -0.032 -2.111 3.528
C -1.091 -1.337 1.288
N -0.598 0.020 1.508
C 0.824 0.149 1.273
N 1.196 -0.175 -0.119
C 1.475 0.814 -1.028
O 1.153 0.773 -2.197
N 2.229 1.883 -0.532
C 1.970 3.175 -1.017
F 2.542 3.418 -2.203
F 2.520 4.042 -0.137
N 0.569 3.462 -1.165
C -0.026 4.245 -2.099
C -1.356 4.299 -1.767
C -1.465 3.514 -0.602
N -0.296 3.006 -0.234
C 0.435 -1.295 -0.675
C 1.211 -2.296 -1.520
C 0.324 -3.563 -1.487
C -0.690 -3.355 -0.333
C -0.133 -2.164 0.439
H -3.234 -1.146 3.454
H -1.889 -0.188 3.822
H -2.082 -1.305 0.832
H -1.090 0.686 0.927
H 1.095 1.175 1.491
H 1.345 -0.515 1.958
H 2.541 1.866 0.422
H 0.536 4.673 -2.907
H -2.135 4.818 -2.294
H -2.344 3.296 -0.020
H -0.396 -0.898 -1.270
H 2.172 -2.482 -1.038
H 1.400 -1.927 -2.524
H 0.929 -4.452 -1.321
H -0.196 -3.704 -2.432
H -1.673 -3.098 -0.732
H -0.815 -4.234 0.295
H 0.699 -2.498 1.066

Vibrational wavenumbers, cm⁻¹: 22, 25, 46, 50, 55, 68, 79, 85, 105, 115, 155, 163, 197, 214, 229, 236, 258, 294, 332, 349, 369, 383, 399, 412, 427, 444, 465, 481, 509, 526, 533, 556, 565, 598, 622, 638, 640, 670, 682, 717, 756, 773, 773, 775, 804, 848, 854, 870, 886, 909, 918, 931, 931, 963, 967, 986, 1000, 1024, 1053, 1065, 1076, 1087, 1095, 1117, 1123, 1142, 1154, 1159, 1167, 1188, 1194, 1203, 1224, 1231, 1254, 1265, 1282, 1286, 1287, 1315, 1322, 1329, 1337, 1355, 1370, 1376, 1392, 1399, 1403, 1419, 1426, 1436, 1472, 1491, 1497, 1506, 1508, 1524, 1534, 1562, 1592, 1762, 2996, 3036, 3050, 3058, 3070, 3074, 3102, 3111, 3131, 3139, 3168, 3248, 3278, 3298, 3530, 3537, 3649, 3658
Zero-point energy: 872.0 kJ/mol
Entropy at 298.15 K (vibrations below 60 cm^-1 counted as 60): 647.8 J/(mol K)
Rotational constants (GHz): 0.398, 0.135, 0.119

NS(=O)(=O)[C@H]1NCN[C@@H]2CNCCCC[C@H]21, C9H20N4O2S:

36
NS(=O)(=O)[C@H]1NCN[C@@H]2CNCCCC[C@H]21
N 2.447 1.866 -3.077
S 2.083 1.577 -1.507
O 2.996 0.588 -1.026
O 2.000 2.860 -0.883
C 0.432 0.819 -1.554
N 0.436 -0.163 -2.634
C 0.954 -1.459 -2.224
N 0.240 -1.953 -1.062
C 0.455 -1.108 0.117
C -0.285 -1.768 1.282
N -1.730 -1.585 1.227
C -2.301 -0.801 2.311
C -2.087 0.702 2.166
C -0.624 1.157 2.241
C 0.109 1.340 0.906
C -0.083 0.291 -0.194
H 1.997 2.712 -3.398
H 2.212 1.069 -3.657
H -0.200 1.655 -1.862
H -0.521 -0.287 -2.939
H 0.811 -2.153 -3.050
H 2.026 -1.344 -2.042
H 0.549 -2.896 -0.853
H 1.522 -1.037 0.372
H 0.113 -1.398 2.229
H -0.043 -2.834 1.250
H -2.197 -2.474 1.159
H -3.374 -0.998 2.324
H -1.903 -1.109 3.290
H -2.544 1.044 1.234
H -2.642 1.176 2.978
H -0.071 0.482 2.895
H -0.585 2.127 2.737
H -0.212 2.296 0.485
H 1.173 1.462 1.116
H -1.155 0.143 -0.358

Vibrational wavenumbers, cm⁻¹: 57, 66, 104, 128, 146, 188, 212, 218, 234, 273, 286, 302, 317, 336, 361, 388, 411, 433, 441, 480, 488, 515, 548, 580, 603, 650, 700, 729, 745, 764, 814, 825, 827, 869, 872, 882, 917, 964, 981, 1005, 1008, 1042, 1070, 1094, 1104, 1113, 1124, 1150, 1159, 1168, 1175, 1196, 1198, 1215, 1237, 1251, 1270, 1284, 1304, 1324, 1337, 1348, 1358, 1373, 1380, 1385, 1391, 1399, 1406, 1411, 1425, 1436, 1470, 1484, 1487, 1491, 1498, 1503, 1505, 1522, 1528, 1605, 2936, 2974, 3016, 3027, 3028, 3032, 3036, 3044, 3060, 3068, 3072, 3074, 3080, 3093, 3101, 3505, 3512, 3520, 3594, 3624
Zero-point energy: 833.1 kJ/mol
Entropy at 298.15 K (vibrations below 60 cm^-1 counted as 60): 503.8 J/(mol K)
Rotational constants (GHz): 0.864, 0.356, 0.288

NS(=O)(=O)[C@H]1NCN[C@@H]2CNCCCC[C@@H]21, C9H20N4O2S:

36
NS(=O)(=O)[C@H]1NCN[C@@H]2CNCCCC[C@@H]21
N -3.265 -0.014 -1.344
S -3.071 -0.130 0.290
O -4.154 0.578 0.907
O -2.829 -1.506 0.604
C -1.596 0.892 0.577
N -1.431 1.212 1.970
C -0.884 0.127 2.796
N 0.385 -0.331 2.284
C 0.227 -0.785 0.904
C 1.506 -1.468 0.437
N 1.448 -1.839 -0.976
C 2.374 -1.127 -1.847
C 1.960 0.303 -2.172
C 1.968 1.269 -0.980
C 0.612 1.509 -0.309
C -0.309 0.310 -0.031
H -3.205 -0.923 -1.780
H -4.120 0.471 -1.574
H -1.874 1.802 0.041
H -2.295 1.576 2.354
H -0.756 0.520 3.802
H -1.549 -0.740 2.839
H 1.050 0.435 2.319
H -0.542 -1.559 0.931
H 2.374 -0.834 0.641
H 1.630 -2.357 1.056
H 1.608 -2.829 -1.070
H 3.389 -1.098 -1.420
H 2.435 -1.688 -2.780
H 0.975 0.295 -2.646
H 2.664 0.667 -2.922
H 2.314 2.246 -1.321
H 2.710 0.940 -0.252
H 0.763 2.065 0.619
H 0.044 2.176 -0.964
H -0.558 -0.164 -0.982

Vibrational wavenumbers, cm⁻¹: 46, 61, 86, 125, 162, 180, 193, 213, 229, 244, 260, 288, 299, 323, 364, 388, 400, 422, 439, 486, 499, 507, 556, 586, 613, 639, 684, 708, 741, 769, 796, 816, 856, 878, 898, 903, 919, 939, 981, 997, 1011, 1044, 1051, 1082, 1099, 1117, 1135, 1148, 1155, 1168, 1184, 1192, 1204, 1211, 1246, 1267, 1273, 1288, 1302, 1307, 1335, 1342, 1365, 1369, 1376, 1384, 1394, 1397, 1410, 1413, 1427, 1432, 1484, 1488, 1492, 1497, 1497, 1500, 1508, 1523, 1527, 1589, 2938, 3014, 3019, 3022, 3029, 3042, 3054, 3060, 3066, 3072, 3074, 3077, 3081, 3090, 3106, 3489, 3532, 3533, 3574, 3647
Zero-point energy: 832.9 kJ/mol
Entropy at 298.15 K (vibrations below 60 cm^-1 counted as 60): 509.5 J/(mol K)
Rotational constants (GHz): 0.789, 0.345, 0.316

NS(=O)(=O)[C@H]1NCN[C@H]2SCC[C@H](NC(=O)c3cncnc3)C[C@H]21, C13H20N6O3S2:

44
NS(=O)(=O)[C@H]1NCN[C@H]2SCC[C@H](NC(=O)c3cncnc3)C[C@H]21
N 2.372 -0.815 1.397
S 0.918 -1.259 1.989
O 1.139 -1.873 3.256
O 0.180 -1.931 0.960
C 0.050 0.291 2.283
N 0.923 1.242 2.936
C 0.167 2.418 3.317
N -0.532 3.010 2.171
C -1.475 2.054 1.603
S -2.639 2.837 0.468
C -1.784 2.994 -1.123
C -1.511 1.663 -1.817
C -0.152 1.051 -1.476
N -0.217 -0.371 -1.796
C 0.856 -1.185 -1.781
O 1.994 -0.787 -1.542
C 0.594 -2.615 -2.105
C 1.572 -3.351 -2.765
N 1.403 -4.632 -3.089
C 0.238 -5.172 -2.727
N -0.756 -4.579 -2.066
C -0.564 -3.298 -1.753
C 0.305 1.301 -0.043
C -0.674 0.862 1.050
H 3.126 -1.150 1.977
H 2.476 -0.988 0.400
H -0.702 -0.026 3.013
H 1.670 1.500 2.300
H -0.535 2.105 4.101
H 0.845 3.159 3.733
H -1.024 3.850 2.446
H -2.162 1.663 2.372
H -2.497 3.577 -1.706
H -0.885 3.599 -1.018
H -2.308 0.970 -1.533
H -1.572 1.791 -2.900
H 0.610 1.492 -2.122
H -1.109 -0.767 -2.035
H 2.511 -2.885 -3.035
H 0.086 -6.209 -2.994
H -1.343 -2.820 -1.172
H 0.505 2.366 0.074
H 1.268 0.813 0.072
H -1.367 0.106 0.678

Vibrational wavenumbers, cm⁻¹: 33, 35, 48, 82, 91, 111, 123, 128, 157, 168, 183, 197, 209, 222, 252, 257, 277, 313, 335, 338, 352, 357, 365, 378, 394, 404, 411, 447, 454, 475, 505, 538, 548, 589, 594, 637, 643, 653, 666, 691, 728, 737, 756, 771, 806, 819, 845, 870, 895, 901, 914, 924, 940, 954, 958, 997, 1003, 1009, 1023, 1049, 1065, 1068, 1079, 1105, 1114, 1125, 1129, 1144, 1154, 1177, 1187, 1198, 1204, 1217, 1224, 1231, 1237, 1256, 1274, 1300, 1301, 1311, 1316, 1334, 1346, 1356, 1365, 1372, 1385, 1392, 1401, 1411, 1430, 1446, 1454, 1461, 1472, 1492, 1494, 1512, 1528, 1560, 1594, 1603, 1634, 1707, 2930, 2974, 3025, 3033, 3040, 3061, 3073, 3077, 3086, 3114, 3114, 3151, 3171, 3189, 3197, 3434, 3511, 3526, 3633, 3639
Zero-point energy: 937.3 kJ/mol
Entropy at 298.15 K (vibrations below 60 cm^-1 counted as 60): 626.7 J/(mol K)
Rotational constants (GHz): 0.340, 0.153, 0.122

NS(=O)(=O)[C@H]1NCN[C@H]2SCC[C@@H](NC(=O)c3cncnc3)C[C@H]21, C13H20N6O3S2:

44
NS(=O)(=O)[C@H]1NCN[C@H]2SCC[C@@H](NC(=O)c3cncnc3)C[C@H]21
N 2.171 -2.102 0.968
S 2.844 -1.095 -0.120
O 2.130 -1.137 -1.357
O 4.256 -1.329 -0.102
C 2.597 0.491 0.691
N 3.114 1.545 -0.157
C 3.166 2.792 0.614
N 1.856 3.205 1.069
C 1.223 2.152 1.852
S -0.347 2.691 2.585
C -1.374 3.040 1.134
C -2.124 1.847 0.544
C -1.285 0.579 0.466
N -1.994 -0.398 -0.354
C -1.598 -1.689 -0.371
O -0.704 -2.115 0.352
C -2.308 -2.586 -1.325
C -3.636 -2.433 -1.701
N -4.238 -3.267 -2.550
C -3.484 -4.260 -3.018
N -2.208 -4.515 -2.722
C -1.630 -3.674 -1.868
C 0.147 0.806 -0.045
C 1.154 0.805 1.108
H 2.780 -2.875 1.185
H 1.208 -2.348 0.754
H 3.188 0.359 1.612
H 4.045 1.302 -0.480
H 3.798 2.687 1.506
H 3.585 3.571 -0.019
H 1.290 3.422 0.258
H 1.843 2.012 2.743
H -0.756 3.530 0.383
H -2.085 3.791 1.475
H -2.456 2.127 -0.462
H -3.018 1.642 1.135
H -1.224 0.144 1.463
H -2.588 -0.069 -1.095
H -4.248 -1.636 -1.295
H -3.961 -4.939 -3.713
H -0.596 -3.854 -1.607
H 0.400 0.013 -0.738
H 0.213 1.731 -0.622
H 0.854 0.037 1.824

Vibrational wavenumbers, cm⁻¹: 22, 32, 38, 77, 87, 94, 116, 132, 148, 152, 166, 191, 222, 230, 241, 257, 272, 287, 310, 319, 333, 359, 371, 378, 398, 403, 410, 420, 464, 482, 496, 526, 545, 579, 584, 612, 637, 656, 674, 693, 730, 736, 759, 769, 791, 819, 829, 873, 894, 908, 911, 937, 939, 942, 964, 1000, 1009, 1019, 1024, 1053, 1060, 1073, 1091, 1102, 1109, 1121, 1133, 1152, 1157, 1185, 1192, 1193, 1199, 1205, 1218, 1233, 1244, 1259, 1278, 1294, 1301, 1307, 1332, 1335, 1350, 1358, 1364, 1372, 1397, 1398, 1403, 1412, 1426, 1446, 1461, 1464, 1479, 1492, 1494, 1512, 1517, 1549, 1590, 1601, 1633, 1714, 2945, 2972, 3005, 3027, 3052, 3064, 3069, 3073, 3087, 3113, 3116, 3156, 3160, 3192, 3198, 3458, 3501, 3524, 3628, 3637
Zero-point energy: 936.1 kJ/mol
Entropy at 298.15 K (vibrations below 60 cm^-1 counted as 60): 634.9 J/(mol K)
Rotational constants (GHz): 0.310, 0.141, 0.105